Relaxed molecules: calculated positions (Å); atoms in the order of the SMILES, hydrogens last

24
C11H10FNO
N -2.30 -5.16 -0.40
C -1.64 -4.22 -0.26
C -0.82 -3.05 -0.09
C -0.87 -2.01 -1.02
C -0.08 -0.89 -0.85
C 0.76 -0.78 0.26
C 1.61 0.40 0.48
C 1.30 1.68 0.22
C -0.02 2.18 -0.27
O 0.05 2.33 -1.69
C -0.34 3.51 0.37
F -1.53 3.98 -0.16
C 0.82 -1.83 1.18
C 0.03 -2.96 1.02
H -1.52 -2.10 -1.88
H -0.10 -0.10 -1.59
H 2.59 0.20 0.90
H 2.06 2.43 0.40
H -0.81 1.47 -0.01
H -0.73 2.82 -1.96
H -0.46 3.40 1.45
H 0.44 4.24 0.14
H 1.49 -1.76 2.02
H 0.07 -3.77 1.73

SMILES: N#Cc1ccc(/C=C\[C@H](O)CF)cc1

---

18
C7H8BClO
Cl 3.91 1.13 -1.54
C 3.52 0.22 -0.04
B 1.99 0.50 0.16
O 1.14 -0.54 -0.01
C -0.23 -0.37 0.02
C -0.85 0.58 -0.78
C -2.24 0.69 -0.74
C -2.99 -0.15 0.07
C -2.35 -1.10 0.85
C -0.97 -1.22 0.83
H 3.77 -0.82 -0.22
H 4.16 0.63 0.74
H 1.58 1.59 0.43
H -0.25 1.21 -1.42
H -2.72 1.43 -1.36
H -4.07 -0.06 0.09
H -2.94 -1.76 1.49
H -0.46 -1.96 1.43

SMILES: ClCBOc1ccccc1